Bond strengths of CN1CC1CO, computed (gas phase, 298.15 K, ±0.4 kcal/mol)

bond,radicals formed,bond dissociation enthalpy (kcal/mol)
O-H,CN1CC1C[O] + hydrogen atom ([H]),107.5
C-H,CN1C[C]1CO + hydrogen atom ([H]),106.2
C-H,CN1[CH]C1CO + hydrogen atom ([H]),105.3
C-H,[CH2]N1CC1CO + hydrogen atom ([H]),96.4
C-C,CN1[CH]C1 + [CH2]O,94.9
C-O,[CH2]C1CN1C + hydroxyl radical ([OH]),94.0
C-H,CN1CC1[CH]O + hydrogen atom ([H]),92.2
C-N,methyl radical ([CH3]) + OCC1C[N]1,79.9